Relaxed molecules: calculated positions (Å); atoms in no particular order

atom x y z
C1 -0.084 -2.324 4.150
C2 -0.194 1.961 -2.522
H3 0.293 -1.022 -5.762
H4 0.260 -1.087 -1.119
C5 -0.222 1.582 -3.854
C6 0.372 -2.299 2.717
N7 -0.155 -0.148 -5.545
O8 0.001 2.760 0.061
H9 -0.418 0.676 4.313
C10 0.091 -0.711 -3.203
H11 0.068 0.570 -6.212
H12 0.203 -1.755 -3.467
C13 0.080 0.169 3.485
H14 1.408 -2.059 2.525
H15 0.648 -2.103 4.913
H16 -0.016 -0.468 0.825
H17 -0.301 3.000 -2.254
H18 0.018 2.903 1.051
H19 -0.064 -3.015 2.036
H20 1.133 0.071 3.770
C21 -0.028 1.014 -1.508
H22 -1.533 -1.210 2.923
C23 0.037 1.119 2.307
H24 -0.360 2.329 -4.625
C25 -0.501 -1.198 3.251
O26 0.048 2.343 2.539
C27 -0.002 1.447 -0.107
C28 0.115 -0.329 -1.874
C29 -0.077 0.241 -4.214
C30 0.009 0.598 0.971
H31 -0.828 -3.055 4.432

SMILES: Nc1ccc(/C(O)=C/C(=O)CC2CC2)cc1


atom x y z
H1 -0.580 -1.881 0.068
H2 -1.116 0.842 -2.584
O3 -0.675 0.187 -2.040
O4 -0.476 2.057 -0.622
N5 0.592 -0.061 -0.009
B6 -0.206 0.737 -0.882
C7 0.365 -1.437 0.351
H8 1.196 -0.262 2.050
H9 1.223 -2.091 0.290
C10 0.350 -0.364 1.385
H11 -0.609 -0.088 1.808
H12 -0.063 2.363 0.184

SMILES: OB(O)N1CC1